**Geometry and vibrations, computed (isolated molecules, Å, at the energy minimum)**

O=C(/C=C\[C@H]1CO1)OCB(O)O, C6H9BO5:

21
O=C(/C=C\[C@H]1CO1)OCB(O)O
O 0.23 0.24 0.80
C -0.04 0.53 -0.35
C -1.11 -0.07 -1.16
C -1.90 -1.08 -0.76
C -1.87 -1.80 0.52
C -3.15 -2.19 1.13
O -2.36 -3.15 0.44
O 0.61 1.46 -1.04
C 1.62 2.23 -0.34
B 2.97 1.42 -0.06
O 4.13 2.01 -0.47
O 3.00 0.24 0.59
H -1.24 0.35 -2.14
H -2.65 -1.44 -1.45
H -1.01 -1.66 1.17
H -4.07 -1.92 0.64
H -3.19 -2.31 2.21
H 1.81 3.07 -1.00
H 1.19 2.59 0.59
H 4.89 1.49 -0.22
H 2.12 -0.01 0.90

Harmonic vibrations (cm^-1): 27, 51, 58, 73, 121, 169, 216, 249, 276, 279, 330, 395, 440, 474, 542, 619, 669, 723, 733, 766, 796, 842, 849, 852, 895, 940, 954, 1013, 1015, 1045, 1097, 1111, 1133, 1160, 1179, 1248, 1264, 1269, 1288, 1330, 1368, 1423, 1462, 1470, 1482, 1526, 1699, 1737, 3054, 3110, 3147, 3164, 3206, 3213, 3223, 3724, 3848
Zero-point energy: 100.6 kcal/mol
Entropy at 298.15 K (vibrations below 60 cm^-1 counted as 60): 461.1 J/(mol K)
Rotational constants (GHz): 2.526, 0.374, 0.346

O=[N+]([O-])COCCCO, C4H9NO4:

18
O=[N+]([O-])COCCCO
O 2.48 1.76 -2.00
N 1.56 1.40 -1.29
O 1.29 1.82 -0.18
C 0.67 0.31 -1.91
O -0.32 -0.09 -1.07
C 0.11 -1.04 -0.08
C -1.01 -1.18 0.93
C -1.35 0.14 1.61
O -0.22 0.73 2.22
H 1.38 -0.47 -2.20
H 0.25 0.79 -2.79
H 0.33 -1.99 -0.58
H 1.01 -0.67 0.41
H -0.68 -1.90 1.68
H -1.90 -1.58 0.44
H -2.08 -0.04 2.39
H -1.79 0.82 0.88
H 0.27 1.21 1.55

Harmonic vibrations (cm^-1): 44, 54, 107, 123, 199, 252, 313, 331, 388, 477, 505, 570, 590, 710, 776, 878, 894, 938, 1002, 1064, 1108, 1118, 1142, 1223, 1236, 1260, 1301, 1324, 1368, 1390, 1410, 1416, 1421, 1440, 1474, 1496, 1514, 1523, 1628, 3031, 3046, 3050, 3065, 3084, 3099, 3109, 3160, 3814
Zero-point energy: 92.2 kcal/mol
Entropy at 298.15 K (vibrations below 60 cm^-1 counted as 60): 404.1 J/(mol K)
Rotational constants (GHz): 2.973, 1.016, 0.820

O=C1O[C@H]([N+](=O)[O-])C[C@H]1Cc1ccccc1, C11H11NO4:

27
O=C1O[C@H]([N+](=O)[O-])C[C@H]1Cc1ccccc1
O -1.71 -2.02 1.15
C -1.47 -1.45 0.13
O -2.43 -0.70 -0.51
C -1.94 -0.20 -1.71
N -2.39 -1.10 -2.85
O -2.47 -2.29 -2.62
O -2.57 -0.54 -3.92
C -0.42 -0.25 -1.63
C -0.18 -1.40 -0.66
C 1.05 -1.30 0.25
C 1.18 0.02 0.96
C 2.02 1.01 0.46
C 2.11 2.25 1.09
C 1.36 2.51 2.23
C 0.52 1.52 2.74
C 0.43 0.28 2.11
H -2.38 0.77 -1.92
H -0.07 0.69 -1.20
H 0.04 -0.38 -2.61
H -0.14 -2.35 -1.21
H 1.94 -1.47 -0.36
H 0.99 -2.12 0.97
H 2.61 0.81 -0.42
H 2.77 3.01 0.69
H 1.43 3.47 2.72
H -0.06 1.71 3.63
H -0.22 -0.48 2.51

Harmonic vibrations (cm^-1): 32, 44, 54, 62, 94, 111, 187, 199, 291, 332, 356, 411, 414, 418, 482, 519, 567, 615, 628, 662, 710, 719, 741, 770, 783, 816, 836, 868, 886, 905, 940, 990, 995, 1002, 1011, 1018, 1035, 1052, 1093, 1111, 1144, 1154, 1174, 1203, 1205, 1234, 1238, 1271, 1318, 1326, 1343, 1354, 1368, 1372, 1395, 1404, 1488, 1490, 1498, 1534, 1630, 1632, 1654, 1878, 3053, 3066, 3080, 3104, 3142, 3165, 3174, 3183, 3191, 3200, 3209
Zero-point energy: 132.4 kcal/mol
Entropy at 298.15 K (vibrations below 60 cm^-1 counted as 60): 488.0 J/(mol K)
Rotational constants (GHz): 1.135, 0.316, 0.290

O=C1O[C@H]([N+](=O)[O-])C[C@@H]1Cc1ccccc1, C11H11NO4:

27
O=C1O[C@H]([N+](=O)[O-])C[C@@H]1Cc1ccccc1
O -2.88 2.50 0.24
C -2.55 1.36 0.29
O -3.30 0.42 0.98
C -2.65 -0.81 1.00
N -1.95 -0.99 2.34
O -1.72 -2.14 2.65
O -1.63 0.01 2.96
C -1.59 -0.80 -0.10
C -1.34 0.68 -0.33
C -0.05 1.24 0.29
C 1.17 0.59 -0.30
C 1.90 -0.36 0.42
C 3.01 -0.98 -0.14
C 3.40 -0.67 -1.44
C 2.68 0.28 -2.16
C 1.58 0.90 -1.60
H -3.37 -1.62 0.96
H -2.02 -1.27 -0.99
H -0.71 -1.37 0.18
H -1.34 0.93 -1.40
H -0.03 2.31 0.12
H -0.07 1.08 1.37
H 1.60 -0.60 1.44
H 3.56 -1.71 0.43
H 4.26 -1.16 -1.88
H 2.99 0.53 -3.17
H 1.03 1.64 -2.16

Harmonic vibrations (cm^-1): 21, 30, 51, 70, 86, 107, 178, 230, 257, 325, 341, 375, 412, 427, 490, 518, 585, 628, 642, 660, 688, 713, 744, 761, 808, 825, 848, 862, 878, 915, 929, 937, 990, 1007, 1008, 1019, 1050, 1056, 1100, 1109, 1158, 1166, 1173, 1186, 1200, 1233, 1247, 1258, 1315, 1330, 1343, 1351, 1358, 1377, 1385, 1404, 1489, 1500, 1505, 1534, 1630, 1634, 1654, 1881, 3058, 3086, 3094, 3114, 3141, 3165, 3166, 3167, 3187, 3197, 3209
Zero-point energy: 132.3 kcal/mol
Entropy at 298.15 K (vibrations below 60 cm^-1 counted as 60): 489.5 J/(mol K)
Rotational constants (GHz): 0.928, 0.353, 0.287

COCC1=CCC[C@H]1Cc1ccccc1, C14H18O:

33
COCC1=CCC[C@H]1Cc1ccccc1
C 0.14 -1.79 3.38
O 1.09 -1.87 2.35
C 1.85 -0.68 2.21
C 1.02 0.46 1.72
C 0.87 1.66 2.30
C -0.09 2.54 1.55
C -0.23 1.81 0.20
C 0.16 0.34 0.48
C 0.84 -0.36 -0.70
C -0.08 -0.47 -1.88
C -1.09 -1.43 -1.90
C -1.98 -1.52 -2.96
C -1.86 -0.64 -4.04
C -0.86 0.32 -4.04
C 0.03 0.40 -2.97
H 0.62 -1.60 4.35
H -0.59 -1.00 3.20
H -0.37 -2.75 3.43
H 2.31 -0.42 3.17
H 2.63 -0.92 1.50
H 1.34 1.95 3.23
H -1.04 2.59 2.08
H 0.26 3.56 1.44
H 0.50 2.22 -0.50
H -1.21 1.91 -0.25
H -0.74 -0.24 0.74
H 1.74 0.20 -0.97
H 1.15 -1.35 -0.38
H -1.18 -2.12 -1.06
H -2.75 -2.27 -2.96
H -2.55 -0.71 -4.87
H -0.76 1.00 -4.87
H 0.82 1.14 -2.98

Harmonic vibrations (cm^-1): 26, 40, 63, 74, 94, 113, 141, 176, 226, 246, 283, 336, 389, 410, 411, 456, 470, 549, 587, 629, 639, 694, 712, 757, 818, 828, 840, 859, 862, 920, 929, 943, 948, 980, 987, 1003, 1010, 1019, 1040, 1050, 1060, 1100, 1116, 1139, 1150, 1172, 1186, 1198, 1200, 1222, 1227, 1236, 1254, 1273, 1296, 1315, 1324, 1336, 1352, 1353, 1367, 1387, 1392, 1477, 1485, 1488, 1492, 1497, 1501, 1505, 1517, 1533, 1632, 1654, 1698, 2992, 2996, 3002, 3022, 3030, 3040, 3056, 3080, 3082, 3084, 3111, 3139, 3166, 3170, 3181, 3184, 3192, 3205
Zero-point energy: 180.7 kcal/mol
Entropy at 298.15 K (vibrations below 60 cm^-1 counted as 60): 501.8 J/(mol K)
Rotational constants (GHz): 1.059, 0.340, 0.288